Computed conformers (gas phase, atoms numbered as in the SMILES, hydrogens last, ±0.4 kJ/mol)

**CCO[C@@]1(F)CCN[C@H](Cl)[C@@H]1OC(F)(F)F**

conformer: shape | energy above the lowest (kJ/mol)
1: C1-C2-O3-C4 165°; C2-O3-C4-F5 -66°; C9-C11-O12-C13 129°; C11-O12-C13-F14 64°; O3 on C4 axial; F5 on C4 equatorial; Cl10 on C9 equatorial; O12 on C11 axial | 0.0
2: C1-C2-O3-C4 -158°; C2-O3-C4-F5 62°; C9-C11-O12-C13 129°; C11-O12-C13-F14 -61°; O3 on C4 axial; F5 on C4 equatorial; Cl10 on C9 equatorial; O12 on C11 axial | 2.3
3: C1-C2-O3-C4 167°; C2-O3-C4-F5 -63°; C9-C11-O12-C13 101°; C11-O12-C13-F14 62°; O3 on C4 equatorial; F5 on C4 axial; Cl10 on C9 axial; O12 on C11 equatorial | 18.1
4: C1-C2-O3-C4 107°; C2-O3-C4-F5 -48°; C9-C11-O12-C13 99°; C11-O12-C13-F14 -57°; O3 on C4 equatorial; F5 on C4 axial; Cl10 on C9 axial; O12 on C11 equatorial | 22.7

**CCO[C@@]1(F)CCN[C@H](Cl)[C@H]1OC(F)(F)F**

1: C1-C2-O3-C4 178°; C2-O3-C4-F5 52°; C9-C11-O12-C13 -97°; C11-O12-C13-F14 -64°; O3 on C4 equatorial; F5 on C4 axial; Cl10 on C9 axial; O12 on C11 axial | 0.0
2: C1-C2-O3-C4 168°; C2-O3-C4-F5 -71°; C9-C11-O12-C13 -108°; C11-O12-C13-F14 178°; O3 on C4 equatorial; F5 on C4 axial; Cl10 on C9 axial; O12 on C11 axial | 1.2
3: C1-C2-O3-C4 -105°; C2-O3-C4-F5 -66°; C9-C11-O12-C13 -108°; C11-O12-C13-F14 178°; O3 on C4 equatorial; F5 on C4 axial; Cl10 on C9 axial; O12 on C11 axial | 6.6
4: C1-C2-O3-C4 168°; C2-O3-C4-F5 -71°; C9-C11-O12-C13 -109°; C11-O12-C13-F14 178°; O3 on C4 equatorial; F5 on C4 axial; Cl10 on C9 axial; O12 on C11 axial | 15.5
5: C1-C2-O3-C4 -104°; C2-O3-C4-F5 49°; C9-C11-O12-C13 -107°; C11-O12-C13-F14 177°; O3 on C4 equatorial; F5 on C4 axial; Cl10 on C9 axial; O12 on C11 axial | 17.5

**COC/C=N/C(=O)CC1CCC1**

1: C1-O2-C3-C4 -178°; O2-C3-C4-N5 -146°; C4-N5-C6-O7 52°; N5-C6-C8-C9 172°; C6-C8-C9-C10 -70° | 0.0
2: C1-O2-C3-C4 -178°; O2-C3-C4-N5 -154°; C4-N5-C6-O7 48°; N5-C6-C8-C9 -179°; C6-C8-C9-C10 175° | 0.7
3: C1-O2-C3-C4 -71°; O2-C3-C4-N5 136°; C4-N5-C6-O7 -52°; N5-C6-C8-C9 -175°; C6-C8-C9-C10 174° | 1.0
4: C1-O2-C3-C4 178°; O2-C3-C4-N5 172°; C4-N5-C6-O7 -47°; N5-C6-C8-C9 -171°; C6-C8-C9-C10 174° | 1.1
5: C1-O2-C3-C4 -72°; O2-C3-C4-N5 137°; C4-N5-C6-O7 -51°; N5-C6-C8-C9 -179°; C6-C8-C9-C10 -70° | 1.6